Computed positions (Å) and forces (meV/Å, ±9), distorted molecules. Atoms in the order of the SMILES, hydrogens last

# N#C[C@H](F)CC1CCC1

Energy above the relaxed shape: 225 meV

atom,x (Å),y (Å),z (Å),Fx (meV/Å),Fy (meV/Å),Fz (meV/Å)
N1,2.579,2.029,1.624,49,440,182
C2,2.399,1.076,1.004,-153,-558,-3
C3,2.143,-0.177,0.260,930,1158,-269
F4,3.342,-0.508,-0.355,-25,-252,22
C5,1.086,0.011,-0.774,-1786,-254,1666
C6,-0.295,0.311,-0.096,2085,336,-435
C7,-1.523,0.316,-0.964,-499,1622,-1682
C8,-2.299,-0.289,0.178,57,-1238,-233
C9,-0.952,-0.762,0.751,-80,206,1489
H10,1.898,-0.943,0.959,-170,-641,488
H11,1.350,0.793,-1.425,385,965,-914
H12,1.021,-0.914,-1.300,-142,-676,-624
H13,-0.221,1.249,0.460,-9,-83,4
H14,-1.403,-0.362,-1.804,-72,-207,-65
H15,-1.851,1.306,-1.377,206,-860,362
H16,-3.039,-1.037,-0.055,-212,-282,-76
H17,-2.749,0.447,0.776,-513,1008,876
H18,-0.793,-0.717,1.842,-162,18,-392
H19,-0.692,-1.747,0.430,110,-703,-396

Bond to hydrogen, length, relaxed length, force on H away from its neighbour:
C3–H10 1.066 1.092 820
C5–H11 1.051 1.092 1381
C5–H12 1.066 1.092 903
C6–H13 1.093 1.092 -70
C7–H14 1.086 1.090 172
C7–H15 1.122 1.087 -953
C8–H16 1.078 1.086 358
C8–H17 1.050 1.088 1426
C9–H18 1.103 1.088 -410
C9–H19 1.068 1.092 794

# C#CC/C(=C\C=C)C(=O)C(F)(F)F

Energy above the relaxed shape: 5787 meV

atom,x (Å),y (Å),z (Å),Fx (meV/Å),Fy (meV/Å),Fz (meV/Å)
C1,0.996,2.486,-1.835,10930,21084,-2051
C2,0.536,1.518,-1.739,-5574,-10917,862
C3,-0.091,0.365,-1.724,-6153,-5825,-6586
C4,0.016,-0.367,-0.565,2542,-2139,7262
C5,-0.315,0.155,0.694,-753,-5960,1732
C6,-1.268,1.110,0.883,-3101,4312,1623
C7,-1.957,1.399,2.123,2278,-365,-1694
C8,0.979,-1.521,-0.485,295,-2875,-4355
O9,1.365,-2.067,-1.563,-625,1728,2080
C10,1.395,-2.436,0.704,-6260,1305,1538
F11,2.063,-3.465,0.440,1337,-1107,-663
F12,0.133,-2.878,1.341,610,-628,-2132
F13,1.772,-1.787,1.723,3519,2009,1986
H14,1.626,3.541,-1.972,-2331,-3685,547
H15,-1.351,0.449,-2.009,3297,114,776
H16,0.254,-0.342,-2.639,-571,1546,1930
H17,-0.380,-0.643,1.666,1118,2174,-2734
H18,-1.443,1.761,-0.042,-187,-584,1661
H19,-1.681,0.756,3.088,-866,1685,-2239
H20,-2.528,2.386,2.122,496,-1873,459

Bond to hydrogen, length, relaxed length, force on H away from its neighbour:
C1–H14 1.236 1.063 -4393
C3–H15 1.295 1.091 -3372
C3–H16 1.207 1.089 -2533
C5–H17 1.259 1.081 -3546
C6–H18 1.145 1.082 -1646
C7–H19 1.192 1.081 -2922
C7–H20 1.140 1.079 -1870

# C#CCC[C@H](Br)c1ccc(C(F)(F)F)cc1

Energy above the relaxed shape: 1545 meV

atom,x (Å),y (Å),z (Å),Fx (meV/Å),Fy (meV/Å),Fz (meV/Å)
C1,1.417,-0.220,-3.730,-545,-3435,4664
C2,1.330,-0.975,-2.773,249,1449,-1671
C3,1.271,-1.760,-1.566,-2055,1595,1429
C4,2.278,-1.285,-0.490,-6389,-1269,2763
C5,1.968,0.094,-0.065,-201,1049,860
Br6,3.265,0.674,1.328,-180,-151,-281
C7,0.563,0.370,0.427,530,26,-805
C8,-0.278,1.193,-0.323,-767,264,1921
C9,-1.574,1.491,0.210,3109,-2402,-1237
C10,-2.070,0.758,1.255,-85,1758,1591
C11,-3.427,1.099,1.814,-828,-3547,-4537
F12,-3.545,1.969,2.697,115,2949,2367
F13,-3.959,-0.031,2.281,-392,-644,629
F14,-4.247,1.423,0.730,545,353,997
C15,-1.231,-0.015,2.013,2091,-1342,350
C16,0.105,-0.219,1.579,-870,-670,965
H17,1.551,0.319,-4.536,470,2394,-3500
H18,1.437,-2.758,-1.769,539,-2160,-546
H19,0.180,-1.735,-1.184,1687,137,-327
H20,2.151,-1.959,0.399,67,424,-706
H21,3.174,-1.424,-0.811,5734,-424,-2050
H22,2.151,0.758,-0.868,353,756,-775
H23,0.127,1.660,-1.198,-227,235,-410
H24,-2.198,1.961,-0.428,-2047,2033,-1503
H25,-1.528,-0.518,2.927,-270,163,-201
H26,0.806,-0.882,2.111,-633,459,16

Bond to hydrogen, length, relaxed length, force on H away from its neighbour:
C1–H17 0.979 1.062 4265
C3–H18 1.032 1.091 2283
C3–H19 1.156 1.092 -1697
C4–H20 1.123 1.091 -821
C4–H21 0.962 1.089 6087
C5–H22 1.058 1.087 1124
C8–H23 1.071 1.083 351
C9–H24 1.009 1.079 3164
C15–H25 1.085 1.080 -171
C16–H26 1.102 1.082 -671

# CC(C)/C=C/C=C/C=C/N

Energy above the relaxed shape: 2628 meV

atom,x (Å),y (Å),z (Å),Fx (meV/Å),Fy (meV/Å),Fz (meV/Å)
C1,-3.689,-0.205,-1.473,412,2344,-2837
C2,-2.933,-0.332,-0.242,666,1680,1959
C3,-3.571,-1.294,0.701,-2664,-1102,-1626
C4,-1.495,-0.589,-0.461,1684,2204,1169
C5,-0.419,0.170,-0.091,-4067,4101,3825
C6,0.955,-0.077,-0.054,1787,-780,-382
C7,2.017,0.621,0.427,-2396,2032,206
C8,3.391,0.333,0.325,-158,-1542,-681
C9,4.369,1.136,0.740,-2057,2109,406
N10,5.681,1.008,0.486,-39,9226,4047
H11,-3.547,-1.060,-2.056,-64,-1637,-1097
H12,-4.760,-0.040,-1.359,135,207,125
H13,-3.185,0.632,-2.122,-1279,-1248,1135
H14,-3.047,0.624,0.233,457,837,460
H15,-3.152,-1.321,1.673,593,-247,731
H16,-3.502,-2.278,0.129,-491,697,1386
H17,-4.694,-0.948,0.809,2023,-1052,-178
H18,-1.215,-1.491,-0.838,401,-2770,-1488
H19,-0.792,1.195,0.684,1176,-2658,-2599
H20,1.192,-0.998,-0.503,511,-1359,-665
H21,1.750,1.617,0.805,197,-239,235
H22,3.572,-0.591,-0.217,558,-76,151
H23,4.068,2.139,1.165,418,-1320,-275
H24,5.988,0.212,0.300,3102,-8761,-2262
H25,6.255,1.419,1.281,-904,-646,-1746

Bond to hydrogen, length, relaxed length, force on H away from its neighbour:
C1–H11 1.045 1.091 1944
C1–H12 1.090 1.091 -88
C1–H13 1.173 1.090 -2068
C2–H14 1.074 1.094 900
C3–H15 1.059 1.090 912
C3–H16 1.140 1.091 -1326
C3–H17 1.180 1.090 -2250
C4–H18 1.017 1.089 3119
C5–H19 1.338 1.086 -3869
C6–H20 1.052 1.085 1589
C7–H21 1.098 1.087 -184
C8–H22 1.086 1.085 82
C9–H23 1.130 1.082 -1386
N10–H24 0.873 1.005 9559
N10–H25 1.063 1.005 -2043